# Computed geometry (gas phase, Å, at the energy minimum)

42
C15H20BN3O3
C -0.2396 -0.9552 1.9008
C 1.8249 -1.5406 0.8356
C 0.5218 0.0729 -1.7778
H -1.7941 0.4754 -3.6289
C -0.6763 -0.8207 -1.4138
O 2.3337 2.5238 -1.8891
H 0.7441 1.0019 0.1354
N -2.8331 0.2707 -1.8203
C -1.7397 0.1955 -0.8578
H -1.9365 -2.2994 -2.3780
H 0.4449 0.3888 -2.8212
C -0.3189 0.1784 4.1450
H 0.2740 -2.6900 -0.9493
C -1.3665 -1.4080 -2.6529
C 0.3742 1.2871 -0.8578
C 0.4442 -0.4215 2.9897
H -1.3207 -0.9298 1.9128
O 0.6267 3.8376 -0.9487
C -2.3263 -0.3008 -3.0750
H 2.7245 3.3878 -2.0386
C 1.8337 -0.4483 2.9998
H -1.2480 -2.4305 -0.1123
O -1.5457 0.7643 3.7540
H -0.2087 3.7576 -0.4811
B 1.1374 2.6087 -1.2501
H -0.6514 -1.6877 -3.4273
H -2.1336 -0.1100 0.1110
H 0.3187 0.8986 4.6648
H 2.3777 -1.9701 0.0114
H -1.4184 2.0497 -1.5213
C 3.9535 -1.0783 1.9508
H -0.5847 -0.5995 4.8603
C 2.5194 -1.0257 1.9306
N 5.1108 -1.1248 1.9705
H -3.6160 -0.2765 -1.4909
C -0.3197 -1.9415 -0.4192
H 2.3885 -0.0314 3.8297
C 0.4336 -1.4887 0.8011
H 1.4807 -0.4325 -1.6642
N -1.0792 1.5062 -0.7336
H -1.3597 1.4472 3.1045
H -3.1502 -0.6404 -3.6984

Structure: N#Cc1cc(CO)cc(C[C@@]23CCN[C@@H]2N[C@H](B(O)O)C3)c1

27
C12H8ClNO4S
C -1.2497 2.5219 -1.2654
H -0.6806 2.7494 -2.1570
C -0.5380 2.5863 0.0299
C 2.4347 -1.1723 -0.4286
Cl -0.2690 -2.5972 2.9571
H -2.9557 1.7781 -2.3418
O -1.7887 0.2457 -1.8798
H -3.1969 2.1329 0.1084
C -0.9196 -0.3094 -1.0207
O -2.2471 -1.1114 0.8588
C 1.0733 -0.9482 -0.4340
H 2.5249 -2.8274 2.5587
O -3.1238 1.2827 -0.3526
O 0.3973 -0.2895 -1.4112
C -1.1031 -0.9340 0.1708
H 0.5063 2.8600 0.0139
C -2.3376 1.4953 -1.4911
H -2.8791 -0.4561 0.5299
C 2.1016 -2.2985 1.7183
H 3.0746 -0.8365 -1.2297
C 2.9367 -1.8592 0.6757
S -1.6932 3.9602 -0.2581
C 4.3436 -2.1212 0.7581
H -0.8357 1.9006 0.8104
C 0.2023 -1.3691 0.5816
N 5.4815 -2.3274 0.8254
C 0.7411 -2.0557 1.6731

Structure: N#Cc1cc(Cl)c2c(O)c(O[C@@H](O)[C@@H]3CS3)oc2c1

27
C12H8ClNO4S
H 1.5485 -1.7457 -0.7112
H 0.4582 -2.9441 -2.7373
O -0.6624 0.7703 -1.0588
Cl 0.0739 2.1685 3.6690
O -0.4848 -1.4869 -0.8459
H -1.0557 3.3988 -1.7176
H -0.0113 -3.6539 0.5775
C 0.6353 -2.3394 -0.6469
C -0.2685 2.5283 2.0209
H 1.7490 -5.0634 -2.5021
C -0.9596 5.5215 -0.0723
C -0.3449 1.5121 1.0650
C -0.8375 3.1631 -0.6878
C -0.6266 1.8689 -0.2605
S -0.4620 -4.8162 -1.4234
H -0.4156 4.6302 2.3677
C 0.5689 -3.3668 -1.7488
H 0.2106 -1.5759 1.8551
C -0.4254 -0.2943 -0.2296
C -0.7535 4.1508 0.2926
C -0.4718 3.8406 1.6341
N -1.1254 6.6291 -0.3683
C -0.2214 0.0809 1.0623
O 0.6213 -2.9155 0.6204
H 1.9012 -4.7658 -0.6985
C 1.3355 -4.6225 -1.6078
O 0.0242 -0.6725 2.1524

Structure: N#Cc1cc(Cl)c2c(O)c(O[C@@H](O)[C@H]3CS3)oc2c1

21
C9H7ClN2O2
H 2.3139 1.5608 3.6457
C -1.0789 -0.1108 -1.7089
C -1.9854 -0.5858 0.8676
H 3.0503 -0.6898 -0.6120
C -0.6089 0.1364 -3.0388
C -2.4476 -0.1338 -1.4512
H 2.5320 1.6743 0.3507
C 2.1405 -0.4988 -0.0475
Cl -4.5878 -0.3977 0.1682
C -0.1540 -0.3293 -0.6761
H -2.3461 -0.7647 1.8695
O 2.4282 1.7908 2.7208
N 2.2037 0.5811 2.0688
H 1.9197 -1.3698 0.5696
C -2.8914 -0.3726 -0.1604
C 2.3127 0.7134 0.8077
H -3.1496 0.0341 -2.2537
N -0.2502 0.3403 -4.1207
O 1.1470 -0.3021 -1.0478
C -0.6176 -0.5640 0.6155
H 0.0697 -0.7122 1.4329

Structure: N#Cc1cc(Cl)ccc1OC/C=N/O

18
C7H5ClN2O2S
C -0.6116 0.5327 -1.8652
N -1.7136 -2.6167 -0.8645
C -1.1143 -1.6257 -0.8662
H -1.2530 -2.2500 1.6243
H 1.6072 1.4733 1.1623
Cl -0.2139 2.8849 -3.1032
C -0.4252 -0.3685 -0.8196
C 0.0150 1.7708 -1.8096
C 0.8115 2.1244 -0.7295
N -0.7030 -1.6388 2.2108
H -1.2105 -0.9272 2.7122
O 1.2909 -2.3242 0.9827
H 1.2854 3.0941 -0.7058
H -1.2376 0.2714 -2.7048
O 1.3833 -0.4232 2.5991
C 0.9906 1.2215 0.3127
C 0.3812 -0.0246 0.2740
S 0.7176 -1.1743 1.5904

Structure: N#Cc1cc(Cl)ccc1S(N)(=O)=O

20
C7H7N3O2S
H 2.2941 2.7193 -1.4361
H -0.6518 -2.2053 2.1708
H -1.7824 1.1064 -0.3229
C -0.4355 -1.5005 1.3797
H -2.8990 -1.2912 2.1412
H 2.0549 -0.7312 -0.8220
O 1.4641 0.8237 -2.7993
O -0.7036 1.9942 -2.3627
N -2.5899 -0.4495 1.6868
C 1.7439 -2.5628 1.1160
N 1.3391 2.6359 -1.1217
N 2.5081 -3.3705 1.4393
C -1.3824 -0.5436 1.0132
H -3.3293 0.0082 1.1824
H 0.8303 3.5069 -1.1315
C 1.1132 -0.6704 -0.2989
S 0.5359 1.4471 -1.9146
C 0.7938 -1.5599 0.7250
C -1.0678 0.3585 -0.0075
C 0.1645 0.2846 -0.6373

Structure: N#Cc1cc(N)cc(S(N)(=O)=O)c1